**Computed enthalpies of isomers (gas phase, 298.15 K)**

C6H10N2O2 (±0.8 kJ/mol)

isomer: relative enthalpy (kJ/mol)
CC(=O)/C=N/CNC(C)=O: 0
CC(=O)/C=N\CNC(C)=O: 17

C9H11F3 (±0.9 kJ/mol)

C=C(/C=C/C1CCC1)C(F)(F)F: 0
C=C(/C=C\C1CCC1)C(F)(F)F: 10

C18H18 (±1.2 kJ/mol)

C=C(/C=C/Cc1ccccc1)c1ccc(C)cc1: 0
C=C(/C=C\Cc1ccccc1)c1ccc(C)cc1: 9

C13H16N2O2S (±3 kJ/mol)

COc1nsc(Oc2cccc(C(C)(C)C)c2)n1: 0
C#C[C@H]1CCCC[C@H](S(=O)(=O)c2ccncn2)C1: 193

C9H17NS (±0.9 kJ/mol)

C1CC[C@H]2SCCC[C@@H]2NC1: 0
C1CC[C@H]2SCCC[C@H]2NC1: 9

C18H26S (±1.2 kJ/mol)

C=C[C@H]1[C@H](CCc2cccc(C)c2)CS[C@@H]1C(C)C: 0
C=C[C@H]1[C@@H](CCc2cccc(C)c2)CS[C@H]1C(C)C: 2
C=C[C@H]1[C@@H](CCc2cccc(C)c2)CS[C@@H]1C(C)C: 2
C=C[C@H]1[C@H](CCc2cccc(C)c2)CS[C@H]1C(C)C: 5

C13H16N4O3S (±4 kJ/mol)

COc1c(C(C)C)ccnc1NC(=O)Cc1nc(O)ns1: 0
O=C(O[C@H]1c2c[nH]cc2CNCC[C@H]1CO)c1cnsn1: 93
O=C(O[C@H]1C[C@H]2OCCC[C@H]2N1)[C@@H]1Cc2nncnc2S1: 123
COc1ccccc1[C@H](CCc1cncnn1)S(N)(=O)=O: 176
C[C@H](C(=O)O)c1cn[nH]c1SC[C@]1(C)Cc2nnoc2C1: 201
CS(=O)(=O)CNc1cccc(Cc2cnc(NO)cn2)c1: 215
Cc1c[nH]c([C@H](C)CC(=O)Oc2ncsn2)c1/C=C\NO: 218
O=C(N[C@H]1CCCS1)[C@H]1NCc2ccc([N+](=O)[O-])cc2N1: 223

C6H8O5S (±0.9 kJ/mol)

CS(=O)(=O)[C@H]1C[C@@H](C=O)OC1=O: 0
CS(=O)(=O)[C@H]1C[C@H](C=O)OC1=O: 3